## Conformers (computed, isolated molecules, atoms numbered as in the SMILES, hydrogens last, ±0.004 eV)

### CN(C)[C@H]1CCC[C@@](C(C)(C)C)(S(N)(=O)=O)[C@@H]1NN

conformer: shape | ΔE (eV)
- 1: C1-N2-C4-C5 77°; C7-C8-C9-C10 30°; C7-C8-S13-N14 170°; C8-S13-N14-H42 157°; C8-C17-N18-N19 117°; N2 on C4 equatorial; C9 on C8 axial; S13 on C8 equatorial; N18 on C17 equatorial | 0.000
- 2: C1-N2-C4-C5 -56°; C7-C8-C9-C10 -78°; C7-C8-S13-N14 172°; C8-S13-N14-H42 -69°; C8-C17-N18-N19 112°; hydrogen bond N18-H···N2 2.09 Å | 0.077
- 3: C1-N2-C4-C5 -59°; C7-C8-C9-C10 -79°; C7-C8-S13-N14 -64°; C8-S13-N14-H42 -110°; C8-C17-N18-N19 102°; hydrogen bond N18-H···N2 2.08 Å; hydrogen bond N19-H···O16 2.14 Å | 0.129
- 4: C1-N2-C4-C5 67°; C7-C8-C9-C10 159°; C7-C8-S13-N14 -67°; C8-S13-N14-H42 127°; C8-C17-N18-N19 112°; hydrogen bond N18-H···N2 2.05 Å; hydrogen bond N19-H···O15 2.07 Å | 0.171
- 5: C1-N2-C4-C5 74°; C7-C8-C9-C10 159°; C7-C8-S13-N14 49°; C8-S13-N14-H42 -111°; C8-C17-N18-N19 145°; hydrogen bond N18-H···O16 2.20 Å; hydrogen bond N19-H···N2 2.20 Å | 0.176

### CN(C)[C@H]1CCC[C@H]([C@H](CO)NC(=O)Nc2ccccc2)CC1

- 1: C1-N2-C4-C5 178°; C7-C8-C9-C10 -78°; C8-C9-C10-O11 -177°; C9-C10-O11-H41 -64°; C8-C9-N12-C13 -78° | 0.000
- 2: C1-N2-C4-C5 69°; C7-C8-C9-C10 60°; C8-C9-C10-O11 149°; C9-C10-O11-H41 44°; C8-C9-N12-C13 -165°; hydrogen bond O11-H···O14 1.86 Å | 0.013
- 3: C1-N2-C4-C5 165°; C7-C8-C9-C10 -66°; C8-C9-C10-O11 178°; C9-C10-O11-H41 -180°; C8-C9-N12-C13 -79° | 0.018
- 4: C1-N2-C4-C5 52°; C7-C8-C9-C10 174°; C8-C9-C10-O11 -175°; C9-C10-O11-H41 -28°; C8-C9-N12-C13 -151°; hydrogen bond O11-H···O14 2.06 Å | 0.026
- 5: C1-N2-C4-C5 60°; C7-C8-C9-C10 77°; C8-C9-C10-O11 -173°; C9-C10-O11-H41 -34°; C8-C9-N12-C13 -152°; hydrogen bond O11-H···O14 2.09 Å | 0.030

### CN(C)[C@H]1CCC[C@H]([C@@H](CO)NC(=O)Nc2ccccc2)CC1

- 1: C1-N2-C4-C5 57°; C7-C8-C9-C10 158°; C8-C9-C10-O11 175°; C9-C10-O11-H41 31°; C8-C9-N12-C13 151°; hydrogen bond O11-H···O14 2.06 Å | 0.000
- 2: C1-N2-C4-C5 -52°; C7-C8-C9-C10 44°; C8-C9-C10-O11 56°; C9-C10-O11-H41 69°; C8-C9-N12-C13 148° | 0.008
- 3: C1-N2-C4-C5 66°; C7-C8-C9-C10 -56°; C8-C9-C10-O11 76°; C9-C10-O11-H41 172°; C8-C9-N12-C13 73° | 0.055
- 4: C1-N2-C4-C5 -78°; C7-C8-C9-C10 55°; C8-C9-C10-O11 176°; C9-C10-O11-H41 -41°; C8-C9-N12-C13 98° | 0.062
- 5: C1-N2-C4-C5 -55°; C7-C8-C9-C10 173°; C8-C9-C10-O11 -53°; C9-C10-O11-H41 -70°; C8-C9-N12-C13 107° | 0.078

### CN(C)[C@H]1CCC[C@@H]([C@H](CO)NC(=O)Nc2ccccc2)CC1

- 1: C1-N2-C4-C5 157°; C7-C8-C9-C10 -169°; C8-C9-C10-O11 144°; C9-C10-O11-H41 54°; C8-C9-N12-C13 -169°; hydrogen bond O11-H···O14 1.86 Å | 0.000
- 2: C1-N2-C4-C5 74°; C7-C8-C9-C10 -163°; C8-C9-C10-O11 -173°; C9-C10-O11-H41 -32°; C8-C9-N12-C13 -152°; hydrogen bond O11-H···O14 2.06 Å | 0.042
- 3: C1-N2-C4-C5 75°; C7-C8-C9-C10 -164°; C8-C9-C10-O11 65°; C9-C10-O11-H41 77°; C8-C9-N12-C13 -150° | 0.109
- 4: C1-N2-C4-C5 157°; C7-C8-C9-C10 -46°; C8-C9-C10-O11 -58°; C9-C10-O11-H41 -80°; C8-C9-N12-C13 -175° | 0.151
- 5: C1-N2-C4-C5 -63°; C7-C8-C9-C10 -169°; C8-C9-C10-O11 -82°; C9-C10-O11-H41 -69°; C8-C9-N12-C13 -106° | 0.159